## Calculated conformers (gas phase, atoms numbered as in the SMILES, hydrogens last, ±0.1 kcal/mol)

### C=C[C@@H]1C(=O)N[C@@H]1C

conformer: shape; ΔE (kcal/mol)
1: C1-C2-C3-C4 -11°; 0.00
2: C1-C2-C3-C4 -131°; 0.30

### C=C[C@@H]1C(=O)N[C@H]1C

1: C1-C2-C3-C4 -129°; 0.00
2: C1-C2-C3-C4 121°; 0.49

### C=C[C@@H]1C(=O)N[C@@H]1C#N

1: C1-C2-C3-C4 -127°; 0.00
2: C1-C2-C3-C4 -14°; 0.19

### C=C[C@@H]1C(=O)N[C@H]1C#N

1: C1-C2-C3-C4 -10°; 0.00
2: C1-C2-C3-C4 -129°; 0.03